# Calculated reaction energies (gas phase, 298.15 K, ±2 kJ/mol)

reaction: type; reaction enthalpy (kJ/mol); Gibbs energy of reaction (kJ/mol); log10 K
- C=C(CCl)C(O)CO ⇌ C=C(CCl)C1CO1 + O: reverse of the opening of the epoxide with water; 92; 45; -8.0
- CCCN + C[Si](C)(C)C ⇌ C[Si](C)(C)CCCN + C: reverse of the exchange of groups with methane; -1; 1; -0.2
- CC(Br)N1CCC(N)CC1 ⇌ C=CN1CCC(N)CC1 + Br: reverse of the addition of hydrogen bromide to the C=C bond; 86; 42; -7.3
- C=CC(CF)OCN ⇌ C=CC(CF)OC=N + [H][H]: reverse of the hydrogenation of the C=N bond; 64; 32; -5.5
- C#CC(O)CC(C)(O)OC ⇌ C#CC(O)CC(C)=O + CO: reverse of the addition of methanol to the carbonyl group; 33; -24; 4.2
- C#C + CCCCS ⇌ C#CCCCS + C: reverse of the exchange of groups with methane; -33; -31; 5.4